Bond dissociation enthalpy by substituent, computed (gas phase, 298.15 K, ±0.6 kcal/mol):

substituent      molecule                           product                                      bond dissociation enthalpy (kcal/mol)
acetamido        CC(=O)NCNC(=O)NC[N+](=O)[O-]       [CH2]NC(C)=O + [NH]C(=O)NC[N+](=O)[O-]       92.1
vinyl            C=CCNC(=O)NC[N+](=O)[O-]           [CH2]C=C + [NH]C(=O)NC[N+](=O)[O-]           79.0
tert-butyl       CC(C)(C)CNC(=O)NC[N+](=O)[O-]      [CH2]C(C)(C)C + [NH]C(=O)NC[N+](=O)[O-]      95.4
amino            NCNC(=O)NC[N+](=O)[O-]             [CH2]N + [NH]C(=O)NC[N+](=O)[O-]             90.2
aminomethyl      NCCNC(=O)NC[N+](=O)[O-]            [CH2]CN + [NH]C(=O)NC[N+](=O)[O-]            97.9
methylthio       CSCNC(=O)NC[N+](=O)[O-]            [CH2]SC + [NH]C(=O)NC[N+](=O)[O-]            87.4
hydroxymethyl    O=C(NCCO)NC[N+](=O)[O-]            [NH]C(=O)NC[N+](=O)[O-] + [CH2]CO            97.0
carbamoyl        NC(=O)CNC(=O)NC[N+](=O)[O-]        [CH2]C(N)=O + [NH]C(=O)NC[N+](=O)[O-]        91.6
chloro           O=C(NCCl)NC[N+](=O)[O-]            [NH]C(=O)NC[N+](=O)[O-] + [CH2]Cl            91.7
phenyl           O=C(NCc1ccccc1)NC[N+](=O)[O-]      [NH]C(=O)NC[N+](=O)[O-] + [CH2]c1ccccc1      81.5
benzyl           O=C(NCCc1ccccc1)NC[N+](=O)[O-]     [NH]C(=O)NC[N+](=O)[O-] + [CH2]Cc1ccccc1     96.7
H                CNC(=O)NC[N+](=O)[O-]              [CH3] + [NH]C(=O)NC[N+](=O)[O-]              92.2
dimethylamino    CN(C)CNC(=O)NC[N+](=O)[O-]         [CH2]N(C)C + [NH]C(=O)NC[N+](=O)[O-]         90.7
ethyl            CCCNC(=O)NC[N+](=O)[O-]            [CH2]CC + [NH]C(=O)NC[N+](=O)[O-]            93.8
methylsulfonyl   CS(=O)(=O)CNC(=O)NC[N+](=O)[O-]    [CH2]S(C)(=O)=O + [NH]C(=O)NC[N+](=O)[O-]    97.7
mercapto         O=C(NCS)NC[N+](=O)[O-]             [NH]C(=O)NC[N+](=O)[O-] + [CH2]S             88.1
ethynyl          C#CCNC(=O)NC[N+](=O)[O-]           C#C[CH2] + [NH]C(=O)NC[N+](=O)[O-]           79.6
carboxy          O=C(O)CNC(=O)NC[N+](=O)[O-]        [CH2]C(=O)O + [NH]C(=O)NC[N+](=O)[O-]        89.5
fluoro           O=C(NCF)NC[N+](=O)[O-]             [NH]C(=O)NC[N+](=O)[O-] + [CH2]F             98.3
methoxycarbonyl  COC(=O)CNC(=O)NC[N+](=O)[O-]       [CH2]C(=O)OC + [NH]C(=O)NC[N+](=O)[O-]       90.0
cyclopropyl      O=C(NCC1CC1)NC[N+](=O)[O-]         [NH]C(=O)NC[N+](=O)[O-] + [CH2]C1CC1         91.1
formyl           O=CCNC(=O)NC[N+](=O)[O-]           [CH2]C=O + [NH]C(=O)NC[N+](=O)[O-]           87.2
acetoxy          CC(=O)OCNC(=O)NC[N+](=O)[O-]       [CH2]OC(C)=O + [NH]C(=O)NC[N+](=O)[O-]       98.6
bromo            O=C(NCBr)NC[N+](=O)[O-]            [NH]C(=O)NC[N+](=O)[O-] + [CH2]Br            93.3
nitro            O=C(NC[N+](=O)[O-])NC[N+](=O)[O-]  [NH]C(=O)NC[N+](=O)[O-] + [CH2][N+](=O)[O-]  94.3
methoxy          COCNC(=O)NC[N+](=O)[O-]            [CH2]OC + [NH]C(=O)NC[N+](=O)[O-]            95.4
cyano            N#CCNC(=O)NC[N+](=O)[O-]           [CH2]C#N + [NH]C(=O)NC[N+](=O)[O-]           82.1
acetyl           CC(=O)CNC(=O)NC[N+](=O)[O-]        [CH2]C(C)=O + [NH]C(=O)NC[N+](=O)[O-]        89.4
trifluoromethyl  O=C(NC[N+](=O)[O-])NCC(F)(F)F      [NH]C(=O)NC[N+](=O)[O-] + [CH2]C(F)(F)F      94.1
isopropyl        CC(C)CNC(=O)NC[N+](=O)[O-]         [CH2]C(C)C + [NH]C(=O)NC[N+](=O)[O-]         94.5
methyl           CCNC(=O)NC[N+](=O)[O-]             [CH2]C + [NH]C(=O)NC[N+](=O)[O-]             93.3
hydroxy          O=C(NCO)NC[N+](=O)[O-]             [NH]C(=O)NC[N+](=O)[O-] + [CH2]O             96.0